Bond lengths and angles, computed (gas phase, atoms numbered as in the SMILES, hydrogens last)

**O=CC[C@H](CBr)[C@@H]1CO1**

bond	length (Å)
O1=C2	1.207
C2-C3	1.503
C3-C4	1.521
C4-C5	1.520
C5-Br6	1.955
C4-C7	1.503
C7-C8	1.461
C8-O9	1.432
O9-C7	1.428

angle	value (degrees)
O1-C2-C3	124.5
C2-C3-C4	114.3
C3-C4-C5	113.9
C3-C4-C7	110.4
C5-C4-C7	111.0
C4-C5-Br6	112.6
C4-C7-C8	121.0
C4-C7-O9	115.2
C8-C7-O9	59.4
C7-C8-O9	59.1
C8-O9-C7	61.4

**C=C[C@H](Br)C[Si](C)(C)C**

bond	length (Å)
C1=C2	1.332
C2-C3	1.487
C3-Br4	1.987
C3-C5	1.514
C5-Si6	1.894
Si6-C7	1.868
Si6-C8	1.868
Si6-C9	1.867

angle	value (degrees)
C1-C2-C3	123.3
C2-C3-Br4	107.1
C2-C3-C5	114.4
Br4-C3-C5	109.4
C3-C5-Si6	115.3
C5-Si6-C7	106.6
C5-Si6-C8	109.4
C5-Si6-C9	111.3
C7-Si6-C8	110.1
C7-Si6-C9	109.2
C8-Si6-C9	110.1

**COC/N=C/C=C/C(N)=O**

bond	length (Å)
C1-O2	1.416
O2-C3	1.404
C3-N4	1.447
N4=C5	1.274
C5-C6	1.455
C6=C7	1.338
C7-C8	1.488
C8-N9	1.362
C8=O10	1.216

angle	value (degrees)
C1-O2-C3	112.5
O2-C3-N4	117.0
C3-N4-C5	118.4
N4-C5-C6	120.4
C5-C6-C7	122.1
C6-C7-C8	120.6
C7-C8-N9	114.5
C7-C8-O10	123.1
N9-C8-O10	122.4

**COC/N=C\C=C/C(N)=O**

bond	length (Å)
C1-O2	1.413
O2-C3	1.396
C3-N4	1.449
N4=C5	1.279
C5-C6	1.469
C6=C7	1.343
C7-C8	1.490
C8-N9	1.361
C8=O10	1.217

angle	value (degrees)
C1-O2-C3	112.2
O2-C3-N4	111.0
C3-N4-C5	120.1
N4-C5-C6	125.1
C5-C6-C7	126.6
C6-C7-C8	126.2
C7-C8-N9	113.3
C7-C8-O10	124.7
N9-C8-O10	121.9

**COC/N=C\C=C\C(N)=O**

bond	length (Å)
C1-O2	1.413
O2-C3	1.394
C3-N4	1.452
N4=C5	1.275
C5-C6	1.462
C6=C7	1.338
C7-C8	1.490
C8-N9	1.359
C8=O10	1.216

angle	value (degrees)
C1-O2-C3	112.3
O2-C3-N4	111.0
C3-N4-C5	119.0
N4-C5-C6	127.3
C5-C6-C7	121.7
C6-C7-C8	120.2
C7-C8-N9	114.7
C7-C8-O10	122.7
N9-C8-O10	122.6

**CC(=O)OCOc1cccc(CO)c1**

bond	length (Å)
C1-C2	1.497
C2=O3	1.199
C2-O4	1.362
O4-C5	1.421
C5-O6	1.391
O6-C7	1.372
C7:C8	1.389
C8:C9	1.396
C9:C10	1.385
C10:C11	1.398
C11-C12	1.506
C12-O13	1.420
C11:C14	1.387
C14:C7	1.395

angle	value (degrees)
C1-C2-O3	126.2
C1-C2-O4	110.4
O3-C2-O4	123.5
C2-O4-C5	115.5
O4-C5-O6	111.9
C5-O6-C7	117.6
O6-C7-C8	124.4
O6-C7-C14	115.2
C8-C7-C14	120.5
C7-C8-C9	118.8
C8-C9-C10	121.1
C9-C10-C11	119.7
C10-C11-C12	120.1
C10-C11-C14	119.5